Conformers, computed (gas phase, atoms numbered as in the SMILES, hydrogens last, from a machine-learned potential, ±0.004 eV)

OCc1cc[nH]c1

| conformer | shape | relative energy (eV) |
| --- | --- | --- |
| 1 | H8-O1-C2-C3 -45°; O1-C2-C3-C4 115° | 0.000 |
| 2 | H8-O1-C2-C3 179°; O1-C2-C3-C4 179° | 0.038 |

OCc1cc[nH]c1O[C@@H](c1ccnnc1)C(F)(F)F

| conformer | shape | relative energy (eV) |
| --- | --- | --- |
| 1 | H20-O1-C2-C3 57°; O1-C2-C3-C4 -97°; N6-C7-O8-C9 123°; C7-O8-C9-C10 127°; O8-C9-C10-C11 -137° | 0.000 |
| 2 | H20-O1-C2-C3 -53°; O1-C2-C3-C4 96°; N6-C7-O8-C9 -121°; C7-O8-C9-C10 64°; O8-C9-C10-C11 -134° | 0.008 |
| 3 | H20-O1-C2-C3 -177°; O1-C2-C3-C4 -105°; N6-C7-O8-C9 109°; C7-O8-C9-C10 127°; O8-C9-C10-C11 28° | 0.023 |
| 4 | H20-O1-C2-C3 -179°; O1-C2-C3-C4 -100°; N6-C7-O8-C9 115°; C7-O8-C9-C10 121°; O8-C9-C10-C11 28° | 0.024 |

OCc1ccc(C(F)(F)F)c2c1CCC2

| conformer | shape | relative energy (eV) |
| --- | --- | --- |
| 1 | H16-O1-C2-C3 -55°; O1-C2-C3-C4 111°; C5-C6-C7-F8 127° | 0.000 |
| 2 | H16-O1-C2-C3 -178°; O1-C2-C3-C4 2°; C5-C6-C7-F8 115° | 0.027 |

OCc1ccc(CC(F)(F)F)cc1C(F)(F)F

| conformer | shape | relative energy (eV) |
| --- | --- | --- |
| 1 | H18-O1-C2-C3 70°; O1-C2-C3-C4 86°; C5-C6-C7-C8 91°; C6-C7-C8-F9 -60°; C12-C13-C14-F15 -127° | 0.000 |
| 2 | H18-O1-C2-C3 180°; O1-C2-C3-C4 -12°; C5-C6-C7-C8 90°; C6-C7-C8-F9 180°; C12-C13-C14-F15 113° | 0.017 |
| 3 | H18-O1-C2-C3 -66°; O1-C2-C3-C4 -59°; C5-C6-C7-C8 87°; C6-C7-C8-F9 61°; C12-C13-C14-F15 -119° | 0.028 |
| 4 | H18-O1-C2-C3 179°; O1-C2-C3-C4 -15°; C5-C6-C7-C8 -4°; C6-C7-C8-F9 62°; C12-C13-C14-F15 111° | 0.105 |

OCc1ccc(F)cc1/C=N/O

| conformer | shape | relative energy (eV) |
| --- | --- | --- |
| 1 | H13-O1-C2-C3 74°; O1-C2-C3-C4 105°; C8-C9-C10-N11 -161°; C10-N11-O12-H20 -179°; hydrogen bond O1-H···N11 2.04 Å | 0.000 |
| 2 | H13-O1-C2-C3 53°; O1-C2-C3-C4 -115°; C8-C9-C10-N11 -4°; C10-N11-O12-H20 -180° | 0.071 |
| 3 | H13-O1-C2-C3 73°; O1-C2-C3-C4 8°; C8-C9-C10-N11 171°; C10-N11-O12-H20 179° | 0.106 |
| 4 | H13-O1-C2-C3 179°; O1-C2-C3-C4 0°; C8-C9-C10-N11 0°; C10-N11-O12-H20 -180° | 0.135 |

OCc1ccc(F)cc1/C=N\O

| conformer | shape | relative energy (eV) |
| --- | --- | --- |
| 1 | H13-O1-C2-C3 63°; O1-C2-C3-C4 72°; C8-C9-C10-N11 -120°; C10-N11-O12-H20 177°; hydrogen bond O1-H···O12 2.12 Å | 0.000 |
| 2 | H13-O1-C2-C3 -54°; O1-C2-C3-C4 111°; C8-C9-C10-N11 32°; C10-N11-O12-H20 176° | 0.018 |
| 3 | H13-O1-C2-C3 -180°; O1-C2-C3-C4 107°; C8-C9-C10-N11 36°; C10-N11-O12-H20 177° | 0.063 |